## Geometry of C[Si](C)(C)[C@H]1CC[C@H](C=O)C1, C9H18OSi (computed, isolated molecules, Å, at the energy minimum)

29
C[Si](C)(C)[C@H]1CC[C@H](C=O)C1
H -1.321 -1.684 2.346
H -2.438 3.155 0.423
H -1.236 2.727 -1.666
C 1.262 0.972 -0.542
H -0.768 -2.090 -1.864
H 0.092 0.732 1.239
C 0.149 -2.334 -1.326
C -1.331 3.156 0.383
C -0.754 2.357 -0.758
H 0.993 -2.005 -1.934
C 0.782 2.407 -0.825
C -1.113 0.869 -0.526
H -1.219 0.371 -1.492
H 1.826 -3.109 1.390
C 0.104 0.316 0.223
H -2.230 -1.911 0.853
H 0.204 -3.421 -1.246
C 1.762 -2.028 1.251
H 1.130 2.772 -1.790
H 1.145 3.090 -0.059
H 1.821 -1.562 2.236
Si 0.181 -1.554 0.375
C -1.293 -2.149 1.359
H -1.260 -3.230 1.502
O -0.698 3.734 1.232
H 2.638 -1.714 0.682
H 1.423 0.442 -1.485
H -2.055 0.742 0.012
H 2.201 0.949 0.009

Rotational constants (GHz): 1.631, 0.524, 0.500